# Calculated conformers of C/C(=C/CO)c1ccc(C)cc1 (isolated molecules, atoms numbered as in the SMILES, hydrogens last, ±0.4 kJ/mol)

conformer	shape	ΔE (kJ/mol)
1	C2-C3-C4-O5 128°; C3-C4-O5-H19 -59°; C1-C2-C6-C7 53°	0.0
2	C2-C3-C4-O5 -97°; C3-C4-O5-H19 -51°; C1-C2-C6-C7 -132°	1.3
3	C2-C3-C4-O5 119°; C3-C4-O5-H19 -57°; C1-C2-C6-C7 -90°	2.7
4	C2-C3-C4-O5 -2°; C3-C4-O5-H19 -39°; C1-C2-C6-C7 -64°	12.3